Reaction enthalpies from bond strengths, computed (isolated molecules, 298.15 K, bond dissociation enthalpies in kJ/mol, ±2 kJ/mol)

CSc1ccc(S(C)(=O)=O)o1 + hydrogen chloride (Cl) -> CS(=O)(=O)c1ccc(SCCl)o1 + hydrogen ([H][H])
Broken: C-H in CSc1ccc(S(C)(=O)=O)o1 402, Cl-H in hydrogen chloride (Cl) 431
Formed: C-Cl in CS(=O)(=O)c1ccc(SCCl)o1 322, H-H in hydrogen ([H][H]) 435
ΔH = 833 - 757 = 76 kJ/mol